Computed vibrations of C#CCCO[C@@H]1CC[C@@]2(O)CSCOC[C@@H]2C1, C13H20O3S (isolated molecules, harmonic):

Vibrational wavenumbers, cm⁻¹: 26, 41, 57, 82, 91, 130, 150, 178, 194, 214, 238, 249, 285, 288, 311, 339, 348, 366, 403, 424, 462, 480, 503, 519, 538, 562, 578, 644, 654, 660, 710, 718, 768, 801, 824, 848, 892, 916, 943, 961, 982, 999, 1012, 1025, 1037, 1060, 1088, 1094, 1102, 1111, 1127, 1153, 1164, 1171, 1175, 1198, 1220, 1235, 1256, 1272, 1287, 1298, 1307, 1312, 1314, 1320, 1347, 1352, 1353, 1359, 1396, 1399, 1402, 1409, 1425, 1440, 1448, 1482, 1487, 1488, 1501, 1505, 1510, 1530, 2178, 2947, 2998, 3014, 3019, 3028, 3034, 3044, 3048, 3053, 3060, 3062, 3085, 3089, 3100, 3104, 3107, 3123, 3126, 3464, 3698
Zero-point energy: 198.6 kcal/mol
Entropy at 298.15 K (vibrations below 60 cm^-1 counted as 60): 549.3 J/(mol K)
Rotational constants (GHz): 1.379, 0.158, 0.149